Bond lengths and angles (computed, isolated molecules, atoms numbered as in the SMILES, hydrogens last)

O=C[C@H](F)/C=C\CO:

bond: length (Å)
- O1=C2: 1.207
- C2-C3: 1.519
- C3-F4: 1.389
- C3-C5: 1.500
- C5=C6: 1.334
- C6-C7: 1.499
- C7-O8: 1.407

angle: value (degrees)
- O1-C2-C3: 123.6
- C2-C3-F4: 106.4
- C2-C3-C5: 111.7
- F4-C3-C5: 108.5
- C3-C5-C6: 127.6
- C5-C6-C7: 129.1
- C6-C7-O8: 115.5

O=C[C@H](F)/C=C/[SiH3]:

bond: length (Å)
- O1=C2: 1.203
- C2-C3: 1.519
- C3-F4: 1.379
- C3-C5: 1.499
- C5=C6: 1.336
- C6-Si7: 1.855

angle: value (degrees)
- O1-C2-C3: 122.4
- C2-C3-F4: 108.2
- C2-C3-C5: 109.5
- F4-C3-C5: 111.3
- C3-C5-C6: 124.2
- C5-C6-Si7: 122.1